# Calculated reaction thermochemistry (isolated molecules, 298.15 K, ±4 kJ/mol)

reaction	ΔH (kJ/mol)	Gibbs energy of reaction (kJ/mol)	log10 K
CC(C)(C)N(O)C(=C(C#N)B(O)O)c1nnon1 + hydrogen bromide, Br → CC(C)(C)N(O)C(c1nnon1)C(Br)(C#N)B(O)O	-25	20	-3.5
CC(C)(C)N(O)C(=C(C#N)B(O)O)c1nnon1 + methane, C → acetonitrile, CC#N + CC(C)(C)N(O)C(=CB(O)O)c1nnon1	25	15	-2.6
CC(C)(C)N(O)C(=C(C#N)B(O)O)c1nnon1 + water, O → CC(C)(C)N(O)C(O)(c1nnon1)C(C#N)B(O)O	-19	31	-5.4
CC(C)(C)N(O)C(=C(C#N)B(O)O)c1nnon1 + hydrogen chloride, Cl → CC(C)(C)N(O)C(Cl)(c1nnon1)C(C#N)B(O)O	-7	41	-7.1
CC(C)(C)N(O)C(Cc1nnn[nH]1)c1sncc1CO + nitric acid, O[N+](=O)[O-] → CC(C)(C)N(O)C(Cc1nnn[nH]1)c1snc([N+](=O)[O-])c1CO + water, O	-112	-104	18.2
CC(C)(C)N(O)C(Cc1nnn[nH]1)c1sncc1CO + chlorine, ClCl → CC(C)(C)N(O)C(c1sncc1CO)C(Cl)c1nnn[nH]1 + hydrogen chloride, Cl	-99	-88	15.5
CC(C)(C)N(O)C(Cc1nnn[nH]1)c1sncc1CO → CC(C)(C)N(O)C(Cc1nnn[nH]1)c1sncc1C=O + hydrogen, [H][H]	75	38	-6.6
CC(C)(C)N(O)C(Cc1nnn[nH]1)c1sncc1CO + chlorine, ClCl → CC(C)(CCl)N(O)C(Cc1nnn[nH]1)c1sncc1CO + hydrogen chloride, Cl	-100	-96	16.7
CC(C)(C)N(O)C1CCCCCN1 + methane, C → ethane, CC + CC(C)N(O)C1CCCCCN1	7	2	-0.4
CC(C)(C)N(O)C1CCCCCN1 + chlorine, ClCl → CC(C)(CCl)N(O)C1CCCCCN1 + hydrogen chloride, Cl	-120	-119	20.8
CC(C)(C)N(O)C1CCCCCN1 + chlorine, ClCl → CC(C)(C)N(O)C1CC(Cl)CCCN1 + hydrogen chloride, Cl	-141	-139	24.3
CC(C)(C)N1CC(Cc2ccccc2)CCC1S(C)(=O)=O + nitric acid, O[N+](=O)[O-] → CC(C)(C)N1CC(Cc2ccccc2[N+](=O)[O-])CCC1S(C)(=O)=O + water, O	-111	-101	17.8
CC(C)(C)N1CC(Cc2ccccc2)CCC1S(C)(=O)=O + chlorine, ClCl → CC(C)(CCl)N1CC(Cc2ccccc2)CCC1S(C)(=O)=O + hydrogen chloride, Cl	-123	-120	21.1
CC(C)(C)N1CC(Cc2ccccc2)CCC1S(C)(=O)=O + methane, C → CC1CCC(S(C)(=O)=O)N(C(C)(C)C)C1 + toluene, Cc1ccccc1	17	3	-0.5
CC(C)(C)N1CC(Cc2ccccc2)CCC1S(C)(=O)=O + chlorine, ClCl → CC(C)(C)N1C(Cl)C(Cc2ccccc2)CCC1S(C)(=O)=O + hydrogen chloride, Cl	-133	-128	22.4